Enthalpies of isomers, computed (gas phase, 298.15 K)

C6H6F3NO (±0.009 eV):

isomer,ΔH relative to the lowest isomer listed (eV)
C#CC/C(CC(F)(F)F)=N/O,0.000
C#CC/C(CC(F)(F)F)=N\O,0.003

C16H24N2O2 (±0.013 eV):

isomer,ΔH relative to the lowest isomer listed (eV)
CN[C@H]1COCCC[C@H]1Cc1ccccc1NC(C)=O,0.000
CN[C@H]1COCCC[C@@H]1Cc1ccccc1NC(C)=O,0.124

C8H12N2O4 (±0.03 eV):

isomer,ΔH relative to the lowest isomer listed (eV)
CN(C)[C@H]1C(=O)NC(=O)[C@@H]1CC(=O)O,0.000
CC(=O)N/C=C\C(=O)OCNC(C)=O,0.023
COC(=O)[C@H]1C(=O)NC(=O)[C@@H]1N(C)C,0.621
CC(=O)O[C@H](CCO)C(=O)NCC#N,0.938
CC(=O)N[C@H]1C[C@@H]([N+](=O)[O-])CCC1=O,2.966
CC(=O)N[C@H]1CCC(=O)[C@@H]([N+](=O)[O-])C1,3.193

C11H18NP (±0.02 eV):

isomer,ΔH relative to the lowest isomer listed (eV)
CP(C)CCCc1ccc(N)cc1,0.000
CP(C)c1ccncc1C(C)(C)C,0.392
CN(C)c1cccc(CP(C)C)c1,0.520
C=CC#C[C@H]1CCCN(P(C)C)C1,2.238